Electron affinities of radicals, calculated (gas phase, 298.15 K, ±0.5 kcal/mol):

radical: anion; electron affinity (kcal/mol)
Cc1nccc([S])n1: Cc1nccc([S-])n1; 70.2